Calculated positions (nm) and forces (kJ/mol/nm, ±9), one bond to hydrogen stretched or pressed. Atoms in the order of the SMILES, hydrogens last

molecule,bond,relaxed length (nm),length (nm),"force on H, away from its neighbour (kJ/mol/nm)",energy above the relaxed shape (kJ/mol)
C=C[C@@H](C#N)COc1ccccc1,C6–H18,0.1093,0.1311,-3662,49.1

## C=C[C@@H](C#N)COc1ccccc1

Positions:
C1 0.2105 -0.1371 0.3217
C2 0.1546 -0.0450 0.2437
C3 0.2123 0.0051 0.1138
C4 0.3404 -0.0585 0.0822
N5 0.4401 -0.1110 0.0564
C6 0.1162 -0.0175 -0.0030
O7 0.0023 0.0609 0.0243
C8 -0.0997 0.0565 -0.0665
C9 -0.0997 -0.0244 -0.1797
C10 -0.2097 -0.0214 -0.2654
C11 -0.3180 0.0612 -0.2394
C12 -0.3164 0.1419 -0.1258
C13 -0.2081 0.1399 -0.0396
H14 0.3051 -0.1830 0.2969
H15 0.1619 -0.1683 0.4130
H16 0.0597 -0.0002 0.2700
H17 0.2295 0.1127 0.1212
H18 0.0852 -0.1447 -0.0107
H19 0.1627 0.0135 -0.0969
H20 -0.0166 -0.0895 -0.2022
H21 -0.2096 -0.0846 -0.3531
H22 -0.4026 0.0628 -0.3065
H23 -0.4001 0.2070 -0.1045
H24 -0.2052 0.2020 0.0488

Forces:
C1 -12 9 8
C2 5 16 22
C3 -63 -233 -19
C4 -26 0 2
N5 19 1 -5
C6 -934 -2917 -33
O7 243 -272 -52
C8 -67 5 -72
C9 38 -33 -12
C10 -29 15 -17
C11 6 -20 -10
C12 -26 24 11
C13 23 -11 7
H14 10 -3 -2
H15 1 1 -11
H16 -1 -1 -1
H17 -14 39 -25
H18 908 3542 211
H19 -82 -195 -43
H20 -16 28 11
H21 7 10 15
H22 6 5 6
H23 13 -10 2
H24 -6 1 6